Computed bond strengths of COC(CC(N)=O)=NCc1ccc(C)cc1 (gas phase, 298.15 K, ±0.6 kcal/mol):

bond: radicals formed, bond dissociation enthalpy (kcal/mol)
C-H: COC(CC(N)=O)=NCc1[c]cc(C)cc1 + [H] (hydrogen atom), 112.7
N-H: COC(CC([NH])=O)=NCc1ccc(C)cc1 + [H] (hydrogen atom), 112.6
C-H: COC(CC(N)=O)=NCc1c[c]c(C)cc1 + [H] (hydrogen atom), 112.2
C-C: COC(CC(N)=O)=NCc1cc[c]cc1 + [CH3] (methyl radical), 103.1
C-N: COC(C[C]=O)=NCc1ccc(C)cc1 + [NH2] (amino radical), 100.8
C-H: [CH2]OC(CC(N)=O)=NCc1ccc(C)cc1 + [H] (hydrogen atom), 99.6
C-O: C[O] (methoxy radical) + Cc1ccc(CN=[C]CC(N)=O)cc1, 95.8
C-C: [CH2]N=C(CC(N)=O)OC + Cc1cc[c]cc1, 92.7
C-C: CO[C]=NCc1ccc(C)cc1 + [CH2]C(N)=O, 92.2
C-H: COC([CH]C(N)=O)=NCc1ccc(C)cc1 + [H] (hydrogen atom), 91.1
C-H: [CH2]c1ccc(CN=C(CC(N)=O)OC)cc1 + [H] (hydrogen atom), 89.3
C-C: [CH2]C(=NCc1ccc(C)cc1)OC + N[C]=O, 82.1
C-H: COC(CC(N)=O)=N[CH]c1ccc(C)cc1 + [H] (hydrogen atom), 78.8
C-O: [CH3] (methyl radical) + Cc1ccc(CN=C([O])CC(N)=O)cc1, 71.9
C-N: COC(=[N])CC(N)=O + [CH2]c1ccc(C)cc1, 69.2